## Reaction enthalpies from bond strengths (calculated, isolated molecules, 298.15 K, bond dissociation enthalpies in kJ/mol, ±2 kJ/mol)

NCCOB(O)O + OO (hydrogen peroxide) -> NO (hydroxylamine) + OCCOB(O)O
Broken: N-C in NCCOB(O)O 364, O-O in OO (hydrogen peroxide) 210
Formed: N-O in NO (hydroxylamine) 266, C-O in OCCOB(O)O 401
ΔH = 574 - 667 = -93 kJ/mol